Electron affinities of radicals, calculated (gas phase, 298.15 K, ±2 kJ/mol)

{"radical": "[CH2]C(=O)OC(=O)Cc1ccc(Cl)cc1", "anion": "[CH2-]C(=O)OC(=O)Cc1ccc(Cl)cc1", "electron_affinity_kj_per_mol": 263}
{"radical": "CC(=O)OC(=O)[CH]c1ccc(Cl)cc1", "anion": "CC(=O)OC(=O)[CH-]c1ccc(Cl)cc1", "electron_affinity_kj_per_mol": 269}
{"radical": "[CH2]C(=O)OC(=O)Cc1ccc(F)cc1", "anion": "[CH2-]C(=O)OC(=O)Cc1ccc(F)cc1", "electron_affinity_kj_per_mol": 241}
{"radical": "CC(=O)OC(=O)[CH]c1ccc(F)cc1", "anion": "CC(=O)OC(=O)[CH-]c1ccc(F)cc1", "electron_affinity_kj_per_mol": 259}
{"radical": "[CH2]C(=O)OC(=O)Cc1ccc([N+](=O)[O-])cc1", "anion": "[CH2-]C(=O)OC(=O)Cc1ccc([N+](=O)[O-])cc1", "electron_affinity_kj_per_mol": 286}
{"radical": "CC(=O)OC(=O)[CH]c1ccc([N+](=O)[O-])cc1", "anion": "CC(=O)OC(=O)[CH-]c1ccc([N+](=O)[O-])cc1", "electron_affinity_kj_per_mol": 315}
{"radical": "[CH2]C(=O)OC(=O)Cc1ccccc1", "anion": "[CH2-]C(=O)OC(=O)Cc1ccccc1", "electron_affinity_kj_per_mol": 250}
{"radical": "CC(=O)OC(=O)[CH]c1ccccc1", "anion": "CC(=O)OC(=O)[CH-]c1ccccc1", "electron_affinity_kj_per_mol": 251}
{"radical": "[CH2]C(=O)OC(=O)Cc1ccco1", "anion": "[CH2-]C(=O)OC(=O)Cc1ccco1", "electron_affinity_kj_per_mol": 259}
{"radical": "CC(=O)OC(=O)[CH]c1ccco1", "anion": "CC(=O)OC(=O)[CH-]c1ccco1", "electron_affinity_kj_per_mol": 233}
{"radical": "CC(C)[CH]C(=O)OC(=O)CC(C)C", "anion": "CC(C)[CH-]C(=O)OC(=O)CC(C)C", "electron_affinity_kj_per_mol": 214}
{"radical": "CC(C)[CH]C(=O)OC(=O)C[SiH3]", "anion": "CC(C)[CH-]C(=O)OC(=O)C[SiH3]", "electron_affinity_kj_per_mol": 241}
{"radical": "CC(C)CC(=O)OC(=O)[CH][SiH3]", "anion": "CC(C)CC(=O)OC(=O)[CH-][SiH3]", "electron_affinity_kj_per_mol": 276}
{"radical": "CC(C)[CH]C(=O)OC(=O)Cc1ccc(N)cc1", "anion": "CC(C)[CH-]C(=O)OC(=O)Cc1ccc(N)cc1", "electron_affinity_kj_per_mol": 223}
{"radical": "CC(C)CC(=O)OC(=O)[CH]c1ccc(N)cc1", "anion": "CC(C)CC(=O)OC(=O)[CH-]c1ccc(N)cc1", "electron_affinity_kj_per_mol": 212}
{"radical": "CC(C)CC(=O)OC(=O)Cc1ccc([NH])cc1", "anion": "CC(C)CC(=O)OC(=O)Cc1ccc([NH-])cc1", "electron_affinity_kj_per_mol": 212}
{"radical": "C[CH]C(=O)OC(C)=O", "anion": "C[CH-]C(=O)OC(C)=O", "electron_affinity_kj_per_mol": 218}
{"radical": "[CH2]C(=O)OC(=O)CC", "anion": "[CH2-]C(=O)OC(=O)CC", "electron_affinity_kj_per_mol": 242}
{"radical": "CC[CH]C(=O)OC(=O)CC(=O)OC", "anion": "CC[CH-]C(=O)OC(=O)CC(=O)OC", "electron_affinity_kj_per_mol": 242}
{"radical": "CCCC(=O)OC(=O)[CH]C(=O)OC", "anion": "CCCC(=O)OC(=O)[CH-]C(=O)OC", "electron_affinity_kj_per_mol": 307}
{"radical": "CC[CH]C(=O)OC(=O)CCc1ccccc1", "anion": "CC[CH-]C(=O)OC(=O)CCc1ccccc1", "electron_affinity_kj_per_mol": 214}
{"radical": "CCCC(=O)OC(=O)[CH]Cc1ccccc1", "anion": "CCCC(=O)OC(=O)[CH-]Cc1ccccc1", "electron_affinity_kj_per_mol": 243}
{"radical": "CC[CH]C(=O)OC(=O)CN", "anion": "CC[CH-]C(=O)OC(=O)CN", "electron_affinity_kj_per_mol": 234}
{"radical": "CCCC(=O)OC(=O)[CH]N", "anion": "CCCC(=O)OC(=O)[CH-]N", "electron_affinity_kj_per_mol": 149}